**Conformers of C=C(CSc1cnco1)C[Si](C)(C)c1nnc(C(F)F)cc1C#N, calculated (gas phase, atoms numbered as in the SMILES, hydrogens last, ±0.1 kcal/mol)**

conformer: shape | ΔE (kcal/mol)
- 1: C1-C2-C3-S4 82°; C2-C3-S4-C5 148°; C3-S4-C5-C6 -142°; C1-C2-C10-Si11 -106°; C2-C10-Si11-C12 166° | 0.00
- 2: C1-C2-C3-S4 -12°; C2-C3-S4-C5 -66°; C3-S4-C5-C6 128°; C1-C2-C10-Si11 103°; C2-C10-Si11-C12 -168° | 1.25
- 3: C1-C2-C3-S4 112°; C2-C3-S4-C5 -66°; C3-S4-C5-C6 113°; C1-C2-C10-Si11 100°; C2-C10-Si11-C12 -34° | 1.27
- 4: C1-C2-C3-S4 116°; C2-C3-S4-C5 -63°; C3-S4-C5-C6 -94°; C1-C2-C10-Si11 97°; C2-C10-Si11-C12 -35° | 1.73
- 5: C1-C2-C3-S4 91°; C2-C3-S4-C5 59°; C3-S4-C5-C6 88°; C1-C2-C10-Si11 85°; C2-C10-Si11-C12 -80° | 2.16